Calculated geometry (gas phase, Å, at the energy minimum)

27
C9H17N
H 1.045 0.994 -3.475
H -2.402 0.378 1.644
H -0.695 -1.829 -1.722
C 0.153 1.151 1.080
C 0.218 0.509 -2.956
H -1.359 -1.912 0.443
H 0.232 1.727 2.003
C 2.036 -0.176 -1.405
N -0.796 1.520 -2.661
H -2.011 -1.112 2.508
C 0.747 -0.234 -1.752
H -0.553 1.661 0.424
C -0.233 -1.097 -1.063
H 1.662 -1.049 1.746
H -0.414 2.201 -2.017
H -1.452 0.443 3.133
H 2.420 -0.736 -0.564
C -0.335 -0.257 1.412
C 0.710 -0.976 2.272
H -1.579 1.089 -2.183
H 0.382 -1.986 2.522
H -0.225 -0.206 -3.652
H 1.125 1.148 0.597
H 2.735 0.428 -1.969
C -0.651 -1.120 0.210
C -1.630 -0.130 2.223
H 0.871 -0.430 3.203
SMILES: C=C(/C=C\C(C)(C)C)CN

29
C10H17NO
H -0.195 1.889 1.254
N 0.756 1.689 1.002
C 0.798 4.079 0.614
C 2.289 -0.173 0.640
H -0.049 4.093 1.297
C -0.744 -0.277 -1.415
H -1.522 -1.874 1.523
H 3.085 0.454 0.279
O 2.674 2.651 0.232
H 0.284 0.067 -1.343
H -3.143 -1.245 -0.514
C 0.025 -0.522 1.577
C 1.106 0.326 1.017
H 0.439 4.291 -0.392
H -0.956 -0.494 -2.463
H 1.505 4.854 0.892
H -2.580 -2.206 -1.886
C -0.023 -2.640 -1.021
C 1.521 2.753 0.598
H -0.168 -3.545 -0.430
H 1.010 -2.316 -0.907
H -2.636 -2.921 -0.271
H -0.062 -0.497 2.660
H -0.195 -2.887 -2.070
H 2.436 -1.238 0.725
H -1.405 0.532 -1.099
C -0.989 -1.534 -0.580
C -0.833 -1.301 0.908
C -2.425 -2.005 -0.826
SMILES: C=C(/C=C\C(C)(C)C)NC(C)=O

28
C10H16O2
C -1.539 -0.875 -0.629
H 1.847 -1.335 -1.221
H -1.608 -1.873 -0.197
H 0.215 -2.341 2.850
C 0.175 3.092 1.622
C -0.236 -0.704 -1.406
C 1.248 -0.981 0.709
H -0.674 3.201 2.292
H 0.797 0.880 -2.486
C 0.334 -0.551 1.786
H 2.236 -1.269 1.046
H -1.641 -0.146 0.171
O 1.961 1.521 2.005
H 0.915 3.860 1.815
H -2.380 -0.741 -1.311
H -1.119 -1.436 -3.244
C 1.006 -1.025 -0.606
H -0.195 3.182 0.602
H -0.967 0.967 -2.575
H -0.341 -2.692 -2.275
C -0.084 -1.306 2.795
O -0.144 0.768 1.716
H -0.130 1.441 -1.090
H 0.643 -1.557 -3.206
C -0.263 -1.656 -2.606
H -0.731 -0.902 3.559
C -0.125 0.735 -1.920
C 0.800 1.742 1.805
SMILES: C=C(/C=C\C(C)(C)C)OC(C)=O

30
C10H19P
H -0.446 -1.390 1.261
H 2.834 -2.501 -1.845
H 0.744 -0.573 -3.005
H -1.998 3.231 2.269
C -0.983 3.521 1.997
C 0.967 -1.659 -1.134
H -1.108 -0.375 3.256
H -0.688 -1.494 -2.533
H -2.549 2.121 0.019
H -1.641 3.300 -0.956
C -1.590 2.334 -0.454
C -0.134 -0.450 0.818
H 0.870 -3.120 0.471
H 2.929 -1.814 -0.217
H -1.007 4.512 1.546
H -1.287 1.451 3.434
C 2.497 -1.681 -1.209
H -0.619 -2.989 -0.474
C -0.512 0.750 1.576
C 0.402 -1.504 -2.550
H 0.880 0.497 -0.746
H 0.792 -3.803 -1.153
C -1.000 0.611 2.820
H 0.729 -2.331 -3.182
H -0.369 3.578 2.895
H -1.386 1.570 -1.202
P -0.226 2.376 0.783
C 0.470 -2.967 -0.532
C 0.553 -0.454 -0.331
H 2.880 -0.748 -1.624
SMILES: C=C(/C=C/C(C)(C)C)P(C)C

27
C10H16O
C 0.893 -0.671 -1.767
H -1.597 -1.329 -0.783
H 0.555 1.898 -2.683
H -0.808 -1.729 3.209
H 0.527 -2.438 4.143
C -0.291 0.270 -1.519
H -0.256 2.958 -0.790
H -0.441 0.770 -3.603
H 0.962 -1.441 -0.998
H 0.520 -2.522 2.368
C -0.120 0.937 -0.161
C 0.267 -1.909 3.233
H -1.208 1.954 -2.547
H -1.720 -1.013 -2.508
C -0.142 2.263 0.028
H 0.780 -1.167 -2.731
H -0.060 2.678 1.022
H -2.453 0.108 -1.354
C 0.065 0.039 0.992
C -1.594 -0.539 -1.534
O 1.760 -0.282 4.115
C -0.349 1.291 -2.650
H 1.461 1.200 2.079
H -0.471 -0.902 0.972
H 1.831 -0.116 -1.772
C 1.023 -0.603 3.200
C 0.865 0.296 2.039
SMILES: C=C(/C=C/C(C)=O)C(C)(C)C